**Deprotonation enthalpies of N#Cc1ccc(COC(=N)CCCO)cc1, calculated (isolated molecules, 298.15 K, from a machine-learned potential, ±3 kJ/mol)**

ion formed: atom, deprotonation enthalpy (kJ/mol)
- N#Cc1ccc(COC(=N)CCC[O-])cc1: O, 1514.4